Bonds broken and formed, computed (gas phase, 298.15 K, bond dissociation enthalpies in kcal/mol, ±0.5 kcal/mol):

C#CCN(C)C(=O)CF + bromine (BrBr) -> bromoacetylene (C#CBr) + CN(CBr)C(=O)CF
Broken: C-C in C#CCN(C)C(=O)CF 115.7, Br-Br in bromine (BrBr) 46.0
Formed: C-Br in bromoacetylene (C#CBr) 95.3, C-Br in CN(CBr)C(=O)CF 65.2
ΔH = 161.7 - 160.5 = 1.2 kcal/mol

Nc1ccc2ccccc2n1 + chloromethane (CCl) -> methane (C) + Nc1ccc2ccc(Cl)cc2n1
Broken: H-C in Nc1ccc2ccccc2n1 112.5, C-Cl in chloromethane (CCl) 83.6
Formed: H-C in methane (C) 104.7, C-Cl in Nc1ccc2ccc(Cl)cc2n1 96.9
ΔH = 196.1 - 201.6 = -5.5 kcal/mol

O=C(O)CC1COOC1 + ammonia (N) -> hydroxylamine (NO) + O=CCC1COOC1
Broken: O-C in O=C(O)CC1COOC1 110.0, N-H in ammonia (N) 107.2
Formed: O-N in hydroxylamine (NO) 63.6, C-H in O=CCC1COOC1 89.9
ΔH = 217.2 - 153.5 = 63.7 kcal/mol

NC(CC=O)CCO + chlorine (ClCl) -> NC(CC=O)C(Cl)CO + hydrogen chloride (Cl)
Broken: C-H in NC(CC=O)CCO 98.8, Cl-Cl in chlorine (ClCl) 57.8
Formed: C-Cl in NC(CC=O)C(Cl)CO 85.5, H-Cl in hydrogen chloride (Cl) 103.0
ΔH = 156.6 - 188.5 = -31.9 kcal/mol

C=CC(O)CC(Br)C=C + hydrogen fluoride (F) -> C=CF + C=CC(Br)CCO
Broken: C-C in C=CC(O)CC(Br)C=C 97.7, F-H in hydrogen fluoride (F) 136.3
Formed: C-F in C=CF 124.1, C-H in C=CC(Br)CCO 95.3
ΔH = 234.0 - 219.4 = 14.6 kcal/mol